## Computed heats of reaction (isolated molecules, 298.15 K, machine-learned potential, ±0.02 eV)

{"reaction": "CC(C)CNCC(N)=O + water, O -> CC(C)CNCC(=O)O + ammonia, N", "type": "hydrolysis of the C(=O)-N bond", "delta_h_ev": 0.114}
{"reaction": "CC(C)CNCC(N)=O + chlorine, ClCl -> CC(C)CNC(Cl)C(N)=O + hydrogen chloride, Cl", "type": "chlorination of a saturated carbon", "delta_h_ev": -1.412}
{"reaction": "CC(C)CNCC(N)=O + methane, C -> isobutane, CC(C)C + CNCC(N)=O", "type": "exchange of groups with methane", "delta_h_ev": 0.188}
{"reaction": "CC(C)CNCC(N)=O + chlorine, ClCl -> CC(C)(Cl)CNCC(N)=O + hydrogen chloride, Cl", "type": "chlorination of a saturated carbon", "delta_h_ev": -1.495}
{"reaction": "CC(C)CNCCO -> C=CNCC(C)C + water, O", "type": "loss of water", "delta_h_ev": 0.187}
{"reaction": "CC(C)CNCCO + chlorine, ClCl -> CC(C)CNC(Cl)CO + hydrogen chloride, Cl", "type": "chlorination of a saturated carbon", "delta_h_ev": -1.530}
{"reaction": "CC(C)CNCCO + methane, C -> ethane, CC + CCCNCCO", "type": "exchange of groups with methane", "delta_h_ev": 0.183}
{"reaction": "CC(C)CNCCO + chlorine, ClCl -> CC(C)CNCC(O)Cl + hydrogen chloride, Cl", "type": "chlorination of a saturated carbon", "delta_h_ev": -1.472}
{"reaction": "CC(C)CNCCO -> CC(C)CNCC=O + hydrogen, [H][H]", "type": "loss of hydrogen from the alcohol", "delta_h_ev": 0.819}
{"reaction": "CC(C)CNCCO + methane, C -> CCNCC(C)C + methanol, CO", "type": "exchange of groups with methane", "delta_h_ev": 0.321}
{"reaction": "CC(C)CNCCl + methane, C -> ethane, CC + CCCNCCl", "type": "exchange of groups with methane", "delta_h_ev": 0.191}
{"reaction": "CC(C)CNCCl + methane, C -> propane, CCC + CCNCCl", "type": "exchange of groups with methane", "delta_h_ev": 0.187}
{"reaction": "CC(C)CNCCl + chlorine, ClCl -> CC(C)(Cl)CNCCl + hydrogen chloride, Cl", "type": "chlorination of a saturated carbon", "delta_h_ev": -1.474}
{"reaction": "CC(C)CNCCl + chlorine, ClCl -> CC(CCl)CNCCl + hydrogen chloride, Cl", "type": "chlorination of a saturated carbon", "delta_h_ev": -1.259}
{"reaction": "CC(C)CNCCl + water, O -> CC(C)CNCO + hydrogen chloride, Cl", "type": "exchange of chlorine for hydroxyl", "delta_h_ev": 0.279}
{"reaction": "CC(C)CNCF + methane, C -> ethane, CC + CCCNCF", "type": "exchange of groups with methane", "delta_h_ev": 0.190}
{"reaction": "CC(C)CNCF + chlorine, ClCl -> CC(CCl)CNCF + hydrogen chloride, Cl", "type": "chlorination of a saturated carbon", "delta_h_ev": -1.222}
{"reaction": "CC(C)CNCF + chlorine, ClCl -> CC(C)CNC(F)Cl + hydrogen chloride, Cl", "type": "chlorination of a saturated carbon", "delta_h_ev": -1.324}
{"reaction": "CC(C)CNCF + methane, C -> isobutane, CC(C)C + CNCF", "type": "exchange of groups with methane", "delta_h_ev": 0.183}
{"reaction": "CC(C)CNCN + chlorine, ClCl -> CC(C)(Cl)CNCN + hydrogen chloride, Cl", "type": "chlorination of a saturated carbon", "delta_h_ev": -1.511}
{"reaction": "CC(C)CNCN + methane, C -> propane, CCC + CCNCN", "type": "exchange of groups with methane", "delta_h_ev": 0.180}
{"reaction": "CC(C)CNCN + methane, C -> ethane, CC + CCCNCN", "type": "exchange of groups with methane", "delta_h_ev": 0.184}
{"reaction": "CC(C)CNCN + chlorine, ClCl -> CC(CCl)CNCN + hydrogen chloride, Cl", "type": "chlorination of a saturated carbon", "delta_h_ev": -1.259}
{"reaction": "CC(C)CNCN(C)C + methane, C -> isobutane, CC(C)C + CNCN(C)C", "type": "exchange of groups with methane", "delta_h_ev": 0.171}
{"reaction": "CC(C)CNCN(C)C + chlorine, ClCl -> CC(CCl)CNCN(C)C + hydrogen chloride, Cl", "type": "chlorination of a saturated carbon", "delta_h_ev": -1.295}
{"reaction": "CC(C)CNCS + chlorine, ClCl -> CC(CCl)CNCS + hydrogen chloride, Cl", "type": "chlorination of a saturated carbon", "delta_h_ev": -1.271}
{"reaction": "CC(C)CNCS + chlorine, ClCl -> CC(C)(Cl)CNCS + hydrogen chloride, Cl", "type": "chlorination of a saturated carbon", "delta_h_ev": -1.478}
{"reaction": "CC(C)CNCS + methane, C -> propane, CCC + CCNCS", "type": "exchange of groups with methane", "delta_h_ev": 0.188}
{"reaction": "CC(C)CNCS + methane, C -> isobutane, CC(C)C + CNCS", "type": "exchange of groups with methane", "delta_h_ev": 0.188}
{"reaction": "CCCNC + methane, C -> ethane, CC + CCNC", "type": "exchange of groups with methane", "delta_h_ev": 0.108}
{"reaction": "CCCNC + chlorine, ClCl -> CNCCCCl + hydrogen chloride, Cl", "type": "chlorination of a saturated carbon", "delta_h_ev": -1.274}
{"reaction": "CCCNC + methane, C -> propane, CCC + dimethylamine, CNC", "type": "exchange of groups with methane", "delta_h_ev": 0.190}
{"reaction": "CCCNC + chlorine, ClCl -> CNCC(C)Cl + hydrogen chloride, Cl", "type": "chlorination of a saturated carbon", "delta_h_ev": -1.426}